Vibrations, calculated (gas phase, harmonic)

**Cc1nccc([Si](C)(C)[C@@H](Cl)S(=O)(=O)c2cnsc2)c1C, C13H17ClN2O2S2Si**

Vibrational wavenumbers, cm⁻¹: 20, 46, 52, 62, 78, 85, 100, 119, 130, 141, 156, 160, 169, 176, 186, 195, 204, 213, 227, 229, 258, 270, 287, 318, 335, 339, 390, 416, 461, 491, 510, 531, 537, 539, 591, 612, 628, 650, 682, 697, 707, 752, 769, 786, 795, 800, 804, 817, 829, 847, 856, 869, 875, 879, 909, 950, 987, 993, 1036, 1049, 1071, 1105, 1118, 1131, 1182, 1196, 1202, 1219, 1240, 1270, 1289, 1293, 1298, 1344, 1383, 1404, 1412, 1414, 1434, 1456, 1461, 1465, 1468, 1475, 1487, 1498, 1505, 1509, 1528, 1584, 1615, 3033, 3036, 3038, 3038, 3080, 3094, 3100, 3117, 3120, 3132, 3141, 3147, 3155, 3167, 3194, 3205, 3256
Zero-point energy: 746 kJ/mol
Entropy at 298.15 K (vibrations below 60 cm^-1 counted as 60): 664.6 J/(mol K)
Rotational constants (GHz): 0.346, 0.223, 0.176

**Cc1nccc2c(CC(=O)c3cncc4c3CCC4)ncnc12, C18H16N4O**

Vibrational wavenumbers, cm⁻¹: 11, 22, 50, 63, 103, 110, 120, 148, 154, 175, 190, 214, 238, 258, 272, 312, 357, 387, 432, 457, 467, 475, 494, 513, 519, 521, 543, 569, 583, 611, 634, 650, 668, 690, 728, 786, 825, 830, 835, 856, 868, 888, 899, 917, 923, 932, 935, 958, 979, 981, 992, 1005, 1023, 1060, 1063, 1093, 1097, 1153, 1158, 1159, 1168, 1200, 1208, 1233, 1246, 1254, 1266, 1284, 1290, 1305, 1317, 1325, 1331, 1342, 1350, 1360, 1403, 1415, 1438, 1456, 1471, 1479, 1480, 1484, 1487, 1488, 1505, 1509, 1510, 1598, 1618, 1620, 1630, 1645, 1727, 3036, 3048, 3055, 3058, 3075, 3102, 3117, 3121, 3125, 3136, 3164, 3166, 3189, 3190, 3194, 3211
Zero-point energy: 816 kJ/mol
Entropy at 298.15 K (vibrations below 60 cm^-1 counted as 60): 579.4 J/(mol K)
Rotational constants (GHz): 0.448, 0.172, 0.158